**Calculated enthalpies of homolysis (isolated molecules, 298.15 K, ±0.5 kcal/mol)**

CC(=O)OC(=C=O)CC(N)=O

bond,radicals formed,enthalpy of homolysis (kcal/mol)
C-O,C[C]=O + NC(=O)CC([O])=C=O,62.1
C-C,[CH2]C(=C=O)OC(C)=O + N[C]=O,69.7
C-O,CC([O])=O + NC(=O)C[C]=C=O,80.0
C-C,CC(=O)O[C]=C=O + [CH2]C(N)=O,85.9
C-H,CC(=O)OC(=C=O)[CH]C(N)=O + [H],87.6
C-C,[CH3] + NC(=O)CC(=C=O)O[C]=O,97.4
C-H,[CH2]C(=O)OC(=C=O)CC(N)=O + [H],98.6
C-N,CC(=O)OC(=C=O)C[C]=O + [NH2],101.7
N-H,CC(=O)OC(=C=O)CC([NH])=O + [H],114.0

CC(=O)OC(=C=O)CO

bond,radicals formed,enthalpy of homolysis (kcal/mol)
C-O,C[C]=O + [O]C(=C=O)CO,64.2
C-H,CC(=O)OC(=C=O)[CH]O + [H],75.3
C-O,[CH2]C(=C=O)OC(C)=O + [OH],76.6
C-O,CC([O])=O + O=C=[C]CO,80.7
C-C,CC(=O)O[C]=C=O + [CH2]O,86.1
C-C,[CH3] + O=[C]OC(=C=O)CO,97.0
C-H,[CH2]C(=O)OC(=C=O)CO + [H],98.5
O-H,CC(=O)OC(=C=O)C[O] + [H],108.2

CC(=O)OC(C)=C=O

bond,radicals formed,enthalpy of homolysis (kcal/mol)
C-O,C[C]=O + CC([O])=C=O,61.0
C-O,CC([O])=O + C[C]=C=O,78.5
C-H,[CH2]C(=C=O)OC(C)=O + [H],82.3
C-C,CC(=O)O[C]=C=O + [CH3],87.7
C-C,[CH3] + CC(=C=O)O[C]=O,94.6
C-H,[CH2]C(=O)OC(C)=C=O + [H],98.5